Bond dissociation enthalpy by substituent (computed, gas phase, 298.15 K, ±0.02 eV)

{"substituent": "vinyl", "molecule": "C=CCC(C)CC(C)C", "product": "[CH2]C=C + C[CH]CC(C)C", "bond_dissociation_enthalpy_ev": 3.159}
{"substituent": "phenyl", "molecule": "CC(C)CC(C)Cc1ccccc1", "product": "C[CH]CC(C)C + [CH2]c1ccccc1", "bond_dissociation_enthalpy_ev": 3.288}
{"substituent": "ethynyl", "molecule": "C#CCC(C)CC(C)C", "product": "C#C[CH2] + C[CH]CC(C)C", "bond_dissociation_enthalpy_ev": 3.343}
{"substituent": "dimethylamino", "molecule": "CC(C)CC(C)CN(C)C", "product": "C[CH]CC(C)C + [CH2]N(C)C", "bond_dissociation_enthalpy_ev": 3.425}
{"substituent": "methylthio", "molecule": "CSCC(C)CC(C)C", "product": "[CH2]SC + C[CH]CC(C)C", "bond_dissociation_enthalpy_ev": 3.464}
{"substituent": "amino", "molecule": "CC(C)CC(C)CN", "product": "C[CH]CC(C)C + [CH2]N", "bond_dissociation_enthalpy_ev": 3.468}
{"substituent": "formyl", "molecule": "CC(C)CC(C)CC=O", "product": "C[CH]CC(C)C + [CH2]C=O", "bond_dissociation_enthalpy_ev": 3.498}
{"substituent": "mercapto", "molecule": "CC(C)CC(C)CS", "product": "C[CH]CC(C)C + [CH2]S", "bond_dissociation_enthalpy_ev": 3.541}
{"substituent": "acetamido", "molecule": "CC(=O)NCC(C)CC(C)C", "product": "[CH2]NC(C)=O + C[CH]CC(C)C", "bond_dissociation_enthalpy_ev": 3.553}
{"substituent": "acetyl", "molecule": "CC(=O)CC(C)CC(C)C", "product": "[CH2]C(C)=O + C[CH]CC(C)C", "bond_dissociation_enthalpy_ev": 3.559}
{"substituent": "cyano", "molecule": "CC(C)CC(C)CC#N", "product": "C[CH]CC(C)C + [CH2]C#N", "bond_dissociation_enthalpy_ev": 3.575}
{"substituent": "cyclopropyl", "molecule": "CC(C)CC(C)CC1CC1", "product": "C[CH]CC(C)C + [CH2]C1CC1", "bond_dissociation_enthalpy_ev": 3.649}
{"substituent": "carboxy", "molecule": "CC(C)CC(C)CC(=O)O", "product": "C[CH]CC(C)C + [CH2]C(=O)O", "bond_dissociation_enthalpy_ev": 3.652}
{"substituent": "methoxycarbonyl", "molecule": "COC(=O)CC(C)CC(C)C", "product": "[CH2]C(=O)OC + C[CH]CC(C)C", "bond_dissociation_enthalpy_ev": 3.653}
{"substituent": "hydroxy", "molecule": "CC(C)CC(C)CO", "product": "C[CH]CC(C)C + [CH2]O", "bond_dissociation_enthalpy_ev": 3.662}
{"substituent": "carbamoyl", "molecule": "CC(C)CC(C)CC(N)=O", "product": "C[CH]CC(C)C + [CH2]C(N)=O", "bond_dissociation_enthalpy_ev": 3.669}
{"substituent": "methoxy", "molecule": "COCC(C)CC(C)C", "product": "[CH2]OC + C[CH]CC(C)C", "bond_dissociation_enthalpy_ev": 3.675}
{"substituent": "tert-butyl", "molecule": "CC(C)CC(C)CC(C)(C)C", "product": "C[CH]CC(C)C + [CH2]C(C)(C)C", "bond_dissociation_enthalpy_ev": 3.685}
{"substituent": "methyl", "molecule": "CCC(C)CC(C)C", "product": "[CH2]C + C[CH]CC(C)C", "bond_dissociation_enthalpy_ev": 3.730}
{"substituent": "ethyl", "molecule": "CCCC(C)CC(C)C", "product": "[CH2]CC + C[CH]CC(C)C", "bond_dissociation_enthalpy_ev": 3.743}
{"substituent": "isopropyl", "molecule": "CC(C)CC(C)CC(C)C", "product": "[CH2]C(C)C + C[CH]CC(C)C", "bond_dissociation_enthalpy_ev": 3.755}
{"substituent": "aminomethyl", "molecule": "CC(C)CC(C)CCN", "product": "C[CH]CC(C)C + [CH2]CN", "bond_dissociation_enthalpy_ev": 3.757}
{"substituent": "hydroxymethyl", "molecule": "CC(C)CC(C)CCO", "product": "C[CH]CC(C)C + [CH2]CO", "bond_dissociation_enthalpy_ev": 3.764}
{"substituent": "chloro", "molecule": "CC(C)CC(C)CCl", "product": "C[CH]CC(C)C + [CH2]Cl", "bond_dissociation_enthalpy_ev": 3.783}
{"substituent": "H", "molecule": "CC(C)CC(C)C", "product": "[CH3] + C[CH]CC(C)C", "bond_dissociation_enthalpy_ev": 3.801}
{"substituent": "benzyl", "molecule": "CC(C)CC(C)CCc1ccccc1", "product": "C[CH]CC(C)C + [CH2]Cc1ccccc1", "bond_dissociation_enthalpy_ev": 3.806}
{"substituent": "acetoxy", "molecule": "CC(=O)OCC(C)CC(C)C", "product": "[CH2]OC(C)=O + C[CH]CC(C)C", "bond_dissociation_enthalpy_ev": 3.807}
{"substituent": "bromo", "molecule": "CC(C)CC(C)CBr", "product": "C[CH]CC(C)C + [CH2]Br", "bond_dissociation_enthalpy_ev": 3.845}
{"substituent": "nitro", "molecule": "CC(C)CC(C)C[N+](=O)[O-]", "product": "C[CH]CC(C)C + [CH2][N+](=O)[O-]", "bond_dissociation_enthalpy_ev": 3.875}
{"substituent": "trifluoromethyl", "molecule": "CC(C)CC(C)CC(F)(F)F", "product": "C[CH]CC(C)C + [CH2]C(F)(F)F", "bond_dissociation_enthalpy_ev": 3.905}
{"substituent": "fluoro", "molecule": "CC(C)CC(C)CF", "product": "C[CH]CC(C)C + [CH2]F", "bond_dissociation_enthalpy_ev": 3.911}
{"substituent": "methylsulfonyl", "molecule": "CC(C)CC(C)CS(C)(=O)=O", "product": "C[CH]CC(C)C + [CH2]S(C)(=O)=O", "bond_dissociation_enthalpy_ev": 3.918}

{"substituent": "methoxy", "molecule": "COc1cccc(CCO)c1", "product": "COc1cccc(C[CH]O)c1 + [H]", "bond_dissociation_enthalpy_ev": 4.125}
{"substituent": "dimethylamino", "molecule": "CN(C)c1cccc(CCO)c1", "product": "CN(C)c1cccc(C[CH]O)c1 + [H]", "bond_dissociation_enthalpy_ev": 4.131}
{"substituent": "benzyl", "molecule": "OCCc1cccc(Cc2ccccc2)c1", "product": "O[CH]Cc1cccc(Cc2ccccc2)c1 + [H]", "bond_dissociation_enthalpy_ev": 4.132}
{"substituent": "ethyl", "molecule": "CCc1cccc(CCO)c1", "product": "CCc1cccc(C[CH]O)c1 + [H]", "bond_dissociation_enthalpy_ev": 4.133}
{"substituent": "phenyl", "molecule": "OCCc1cccc(-c2ccccc2)c1", "product": "O[CH]Cc1cccc(-c2ccccc2)c1 + [H]", "bond_dissociation_enthalpy_ev": 4.134}
{"substituent": "aminomethyl", "molecule": "NCc1cccc(CCO)c1", "product": "NCc1cccc(C[CH]O)c1 + [H]", "bond_dissociation_enthalpy_ev": 4.134}
{"substituent": "methoxycarbonyl", "molecule": "COC(=O)c1cccc(CCO)c1", "product": "COC(=O)c1cccc(C[CH]O)c1 + [H]", "bond_dissociation_enthalpy_ev": 4.134}
{"substituent": "vinyl", "molecule": "C=Cc1cccc(CCO)c1", "product": "C=Cc1cccc(C[CH]O)c1 + [H]", "bond_dissociation_enthalpy_ev": 4.134}
{"substituent": "ethynyl", "molecule": "C#Cc1cccc(CCO)c1", "product": "C#Cc1cccc(C[CH]O)c1 + [H]", "bond_dissociation_enthalpy_ev": 4.134}
{"substituent": "H", "molecule": "(2-hydroxyethyl)benzene, OCCc1ccccc1", "product": "O[CH]Cc1ccccc1 + [H]", "bond_dissociation_enthalpy_ev": 4.135}
{"substituent": "methyl", "molecule": "Cc1cccc(CCO)c1", "product": "Cc1cccc(C[CH]O)c1 + [H]", "bond_dissociation_enthalpy_ev": 4.135}
{"substituent": "carbamoyl", "molecule": "NC(=O)c1cccc(CCO)c1", "product": "NC(=O)c1cccc(C[CH]O)c1 + [H]", "bond_dissociation_enthalpy_ev": 4.135}
{"substituent": "hydroxymethyl", "molecule": "OCCc1cccc(CO)c1", "product": "O[CH]Cc1cccc(CO)c1 + [H]", "bond_dissociation_enthalpy_ev": 4.136}
{"substituent": "cyclopropyl", "molecule": "OCCc1cccc(C2CC2)c1", "product": "O[CH]Cc1cccc(C2CC2)c1 + [H]", "bond_dissociation_enthalpy_ev": 4.136}
{"substituent": "isopropyl", "molecule": "CC(C)c1cccc(CCO)c1", "product": "CC(C)c1cccc(C[CH]O)c1 + [H]", "bond_dissociation_enthalpy_ev": 4.137}
{"substituent": "tert-butyl", "molecule": "CC(C)(C)c1cccc(CCO)c1", "product": "CC(C)(C)c1cccc(C[CH]O)c1 + [H]", "bond_dissociation_enthalpy_ev": 4.137}
{"substituent": "amino", "molecule": "Nc1cccc(CCO)c1", "product": "Nc1cccc(C[CH]O)c1 + [H]", "bond_dissociation_enthalpy_ev": 4.137}
{"substituent": "hydroxy", "molecule": "OCCc1cccc(O)c1", "product": "O[CH]Cc1cccc(O)c1 + [H]", "bond_dissociation_enthalpy_ev": 4.137}
{"substituent": "acetyl", "molecule": "CC(=O)c1cccc(CCO)c1", "product": "CC(=O)c1cccc(C[CH]O)c1 + [H]", "bond_dissociation_enthalpy_ev": 4.138}
{"substituent": "carboxy", "molecule": "O=C(O)c1cccc(CCO)c1", "product": "O=C(O)c1cccc(C[CH]O)c1 + [H]", "bond_dissociation_enthalpy_ev": 4.139}
{"substituent": "mercapto", "molecule": "OCCc1cccc(S)c1", "product": "O[CH]Cc1cccc(S)c1 + [H]", "bond_dissociation_enthalpy_ev": 4.140}
{"substituent": "nitro", "molecule": "O=[N+]([O-])c1cccc(CCO)c1", "product": "O=[N+]([O-])c1cccc(C[CH]O)c1 + [H]", "bond_dissociation_enthalpy_ev": 4.141}
{"substituent": "chloro", "molecule": "OCCc1cccc(Cl)c1", "product": "O[CH]Cc1cccc(Cl)c1 + [H]", "bond_dissociation_enthalpy_ev": 4.141}
{"substituent": "formyl", "molecule": "O=Cc1cccc(CCO)c1", "product": "O=Cc1cccc(C[CH]O)c1 + [H]", "bond_dissociation_enthalpy_ev": 4.142}
{"substituent": "bromo", "molecule": "OCCc1cccc(Br)c1", "product": "O[CH]Cc1cccc(Br)c1 + [H]", "bond_dissociation_enthalpy_ev": 4.142}
{"substituent": "trifluoromethyl", "molecule": "OCCc1cccc(C(F)(F)F)c1", "product": "O[CH]Cc1cccc(C(F)(F)F)c1 + [H]", "bond_dissociation_enthalpy_ev": 4.143}
{"substituent": "cyano", "molecule": "N#Cc1cccc(CCO)c1", "product": "N#Cc1cccc(C[CH]O)c1 + [H]", "bond_dissociation_enthalpy_ev": 4.144}
{"substituent": "methylthio", "molecule": "CSc1cccc(CCO)c1", "product": "CSc1cccc(C[CH]O)c1 + [H]", "bond_dissociation_enthalpy_ev": 4.144}
{"substituent": "fluoro", "molecule": "OCCc1cccc(F)c1", "product": "O[CH]Cc1cccc(F)c1 + [H]", "bond_dissociation_enthalpy_ev": 4.145}
{"substituent": "methylsulfonyl", "molecule": "CS(=O)(=O)c1cccc(CCO)c1", "product": "CS(=O)(=O)c1cccc(C[CH]O)c1 + [H]", "bond_dissociation_enthalpy_ev": 4.145}
{"substituent": "acetamido", "molecule": "CC(=O)Nc1cccc(CCO)c1", "product": "CC(=O)Nc1cccc(C[CH]O)c1 + [H]", "bond_dissociation_enthalpy_ev": 4.148}
{"substituent": "acetoxy", "molecule": "CC(=O)Oc1cccc(CCO)c1", "product": "CC(=O)Oc1cccc(C[CH]O)c1 + [H]", "bond_dissociation_enthalpy_ev": 4.161}

{"substituent": "cyclopropyl", "molecule": "CSc1cccc(C(=O)NCC2CC2)c1", "product": "CSc1c[c]cc(C(=O)NCC2CC2)c1 + [H]", "bond_dissociation_enthalpy_ev": 4.885}
{"substituent": "aminomethyl", "molecule": "CSc1cccc(C(=O)NCCN)c1", "product": "CSc1c[c]cc(C(=O)NCCN)c1 + [H]", "bond_dissociation_enthalpy_ev": 4.885}
{"substituent": "vinyl", "molecule": "C=CCNC(=O)c1cccc(SC)c1", "product": "C=CCNC(=O)c1c[c]cc(SC)c1 + [H]", "bond_dissociation_enthalpy_ev": 4.887}
{"substituent": "tert-butyl", "molecule": "CSc1cccc(C(=O)NCC(C)(C)C)c1", "product": "CSc1c[c]cc(C(=O)NCC(C)(C)C)c1 + [H]", "bond_dissociation_enthalpy_ev": 4.888}
{"substituent": "isopropyl", "molecule": "CSc1cccc(C(=O)NCC(C)C)c1", "product": "CSc1c[c]cc(C(=O)NCC(C)C)c1 + [H]", "bond_dissociation_enthalpy_ev": 4.888}
{"substituent": "ethyl", "molecule": "CCCNC(=O)c1cccc(SC)c1", "product": "CCCNC(=O)c1c[c]cc(SC)c1 + [H]", "bond_dissociation_enthalpy_ev": 4.889}
{"substituent": "H", "molecule": "CNC(=O)c1cccc(SC)c1", "product": "CNC(=O)c1c[c]cc(SC)c1 + [H]", "bond_dissociation_enthalpy_ev": 4.889}
{"substituent": "phenyl", "molecule": "CSc1cccc(C(=O)NCc2ccccc2)c1", "product": "CSc1c[c]cc(C(=O)NCc2ccccc2)c1 + [H]", "bond_dissociation_enthalpy_ev": 4.889}
{"substituent": "methyl", "molecule": "CCNC(=O)c1cccc(SC)c1", "product": "CCNC(=O)c1c[c]cc(SC)c1 + [H]", "bond_dissociation_enthalpy_ev": 4.890}
{"substituent": "amino", "molecule": "CSc1cccc(C(=O)NCN)c1", "product": "CSc1c[c]cc(C(=O)NCN)c1 + [H]", "bond_dissociation_enthalpy_ev": 4.891}
{"substituent": "dimethylamino", "molecule": "CSc1cccc(C(=O)NCN(C)C)c1", "product": "CSc1c[c]cc(C(=O)NCN(C)C)c1 + [H]", "bond_dissociation_enthalpy_ev": 4.892}
{"substituent": "acetyl", "molecule": "CSc1cccc(C(=O)NCC(C)=O)c1", "product": "CSc1c[c]cc(C(=O)NCC(C)=O)c1 + [H]", "bond_dissociation_enthalpy_ev": 4.892}
{"substituent": "methoxycarbonyl", "molecule": "COC(=O)CNC(=O)c1cccc(SC)c1", "product": "COC(=O)CNC(=O)c1c[c]cc(SC)c1 + [H]", "bond_dissociation_enthalpy_ev": 4.892}
{"substituent": "ethynyl", "molecule": "C#CCNC(=O)c1cccc(SC)c1", "product": "C#CCNC(=O)c1c[c]cc(SC)c1 + [H]", "bond_dissociation_enthalpy_ev": 4.893}
{"substituent": "methylthio", "molecule": "CSCNC(=O)c1cccc(SC)c1", "product": "CSCNC(=O)c1c[c]cc(SC)c1 + [H]", "bond_dissociation_enthalpy_ev": 4.893}
{"substituent": "carboxy", "molecule": "CSc1cccc(C(=O)NCC(=O)O)c1", "product": "CSc1c[c]cc(C(=O)NCC(=O)O)c1 + [H]", "bond_dissociation_enthalpy_ev": 4.894}
{"substituent": "formyl", "molecule": "CSc1cccc(C(=O)NCC=O)c1", "product": "CSc1c[c]cc(C(=O)NCC=O)c1 + [H]", "bond_dissociation_enthalpy_ev": 4.894}
{"substituent": "methoxy", "molecule": "COCNC(=O)c1cccc(SC)c1", "product": "COCNC(=O)c1c[c]cc(SC)c1 + [H]", "bond_dissociation_enthalpy_ev": 4.895}
{"substituent": "fluoro", "molecule": "CSc1cccc(C(=O)NCF)c1", "product": "CSc1c[c]cc(C(=O)NCF)c1 + [H]", "bond_dissociation_enthalpy_ev": 4.895}
{"substituent": "mercapto", "molecule": "CSc1cccc(C(=O)NCS)c1", "product": "CSc1c[c]cc(C(=O)NCS)c1 + [H]", "bond_dissociation_enthalpy_ev": 4.895}
{"substituent": "acetamido", "molecule": "CSc1cccc(C(=O)NCNC(C)=O)c1", "product": "CSc1c[c]cc(C(=O)NCNC(C)=O)c1 + [H]", "bond_dissociation_enthalpy_ev": 4.896}
{"substituent": "hydroxy", "molecule": "CSc1cccc(C(=O)NCO)c1", "product": "CSc1c[c]cc(C(=O)NCO)c1 + [H]", "bond_dissociation_enthalpy_ev": 4.896}
{"substituent": "acetoxy", "molecule": "CSc1cccc(C(=O)NCOC(C)=O)c1", "product": "CSc1c[c]cc(C(=O)NCOC(C)=O)c1 + [H]", "bond_dissociation_enthalpy_ev": 4.896}
{"substituent": "hydroxymethyl", "molecule": "CSc1cccc(C(=O)NCCO)c1", "product": "CSc1c[c]cc(C(=O)NCCO)c1 + [H]", "bond_dissociation_enthalpy_ev": 4.897}
{"substituent": "carbamoyl", "molecule": "CSc1cccc(C(=O)NCC(N)=O)c1", "product": "CSc1c[c]cc(C(=O)NCC(N)=O)c1 + [H]", "bond_dissociation_enthalpy_ev": 4.899}
{"substituent": "trifluoromethyl", "molecule": "CSc1cccc(C(=O)NCC(F)(F)F)c1", "product": "CSc1c[c]cc(C(=O)NCC(F)(F)F)c1 + [H]", "bond_dissociation_enthalpy_ev": 4.900}
{"substituent": "cyano", "molecule": "CSc1cccc(C(=O)NCC#N)c1", "product": "CSc1c[c]cc(C(=O)NCC#N)c1 + [H]", "bond_dissociation_enthalpy_ev": 4.900}
{"substituent": "chloro", "molecule": "CSc1cccc(C(=O)NCCl)c1", "product": "CSc1c[c]cc(C(=O)NCCl)c1 + [H]", "bond_dissociation_enthalpy_ev": 4.900}
{"substituent": "bromo", "molecule": "CSc1cccc(C(=O)NCBr)c1", "product": "CSc1c[c]cc(C(=O)NCBr)c1 + [H]", "bond_dissociation_enthalpy_ev": 4.901}
{"substituent": "nitro", "molecule": "CSc1cccc(C(=O)NC[N+](=O)[O-])c1", "product": "CSc1c[c]cc(C(=O)NC[N+](=O)[O-])c1 + [H]", "bond_dissociation_enthalpy_ev": 4.902}
{"substituent": "methylsulfonyl", "molecule": "CSc1cccc(C(=O)NCS(C)(=O)=O)c1", "product": "CSc1c[c]cc(C(=O)NCS(C)(=O)=O)c1 + [H]", "bond_dissociation_enthalpy_ev": 4.906}